# Enthalpies of homolysis (calculated, isolated molecules, 298.15 K, some bonds left out, machine-learned potential, ±0.02 eV)

## CS(=O)(=O)COCC#N

| bond | radicals formed | enthalpy of homolysis (eV) |
| --- | --- | --- |
| C-S | [CH3] + N#CCOC[S](=O)=O | 3.126 |
| C-S | C[S](=O)=O + [CH2]OCC#N | 2.932 |
| C-O | [CH2]S(C)(=O)=O + N#CC[O] | 3.829 |
| C-O | CS(=O)(=O)C[O] + [CH2]C#N | 3.327 |
| C-C | [CH2]OCS(C)(=O)=O + [C]#N | 4.962 |
| C-H | [CH2]S(=O)(=O)COCC#N + [H] | 4.561 |
| C-H | CS(=O)(=O)[CH]OCC#N + [H] | 4.302 |
| C-H | CS(=O)(=O)CO[CH]C#N + [H] | 3.931 |

## NC(=O)CCCC(=O)O

| bond | radicals formed | enthalpy of homolysis (eV) |
| --- | --- | --- |
| C-N | [NH2] + O=[C]CCCC(=O)O | 4.299 |
| C-C | N[C]=O + [CH2]CCC(=O)O | 3.841 |
| C-C | [CH2]C(N)=O + [CH2]CC(=O)O | 3.798 |
| C-C | [CH2]CC(N)=O + [CH2]C(=O)O | 3.791 |
| C-C | [CH2]CCC(N)=O + O=[C]O | 4.096 |
| C-O | NC(=O)CCC[C]=O + [OH] | 4.749 |
| N-H | [NH]C(=O)CCCC(=O)O + [H] | 4.921 |
| C-H | NC(=O)[CH]CCC(=O)O + [H] | 4.105 |
| C-H | NC(=O)C[CH]CC(=O)O + [H] | 4.278 |
| C-H | NC(=O)CC[CH]C(=O)O + [H] | 4.097 |
| O-H | NC(=O)CCCC([O])=O + [H] | 4.761 |

## CC(=O)CC(C)C#N

| bond | radicals formed | enthalpy of homolysis (eV) |
| --- | --- | --- |
| C-C | [CH3] + CC(C#N)C[C]=O | 3.724 |
| C-C | C[C]=O + [CH2]C(C)C#N | 3.689 |
| C-C | [CH2]C(C)=O + C[CH]C#N | 3.290 |
| C-C | CC(=O)C[CH]C#N + [CH3] | 3.578 |
| C-C | C[CH]CC(C)=O + [C]#N | 5.179 |
| C-H | [CH2]C(=O)CC(C)C#N + [H] | 4.181 |
| C-H | CC(=O)[CH]C(C)C#N + [H] | 4.070 |
| C-H | C[C](C#N)CC(C)=O + [H] | 3.923 |
| C-H | [CH2]C(C#N)CC(C)=O + [H] | 4.466 |

## CSCON=O

| bond | radicals formed | enthalpy of homolysis (eV) |
| --- | --- | --- |
| C-S | [CH3] + O=NOC[S] | 3.240 |
| C-S | C[S] + [CH2]ON=O | 3.068 |
| C-O | [CH2]SC + [O]N=O | 2.251 |
| N-O | CSC[O] + [N]=O | 1.694 |
| C-H | [CH2]SCON=O + [H] | 4.114 |

## O=NOCB(O)O

| bond | radicals formed | enthalpy of homolysis (eV) |
| --- | --- | --- |
| N-O | [N]=O + [O]CB(O)O | 1.685 |
| C-O | [O]N=O + [CH2]B(O)O | 2.374 |
| C-B | [CH2]ON=O + O[B]O | 4.374 |
| B-O | O=NOC[B]O + [OH] | 6.531 |
| O-H | [O]B(O)CON=O + [H] | 5.063 |

## O=C(O)C(=O)C=CCO

| bond | radicals formed | enthalpy of homolysis (eV) |
| --- | --- | --- |
| C-O | O=[C]C(=O)C=CCO + [OH] | 4.666 |
| C-C | O=[C]O + O=[C]C=CCO | 3.517 |
| C-C | O=[C]C(=O)O + [CH]=CCO | 4.378 |
| C-C | [CH]=CC(=O)C(=O)O + [CH2]O | 4.289 |
| C-O | [CH2]C=CC(=O)C(=O)O + [OH] | 3.244 |
| C-H | O=C(O)C(=O)[C]=CCO + [H] | 4.670 |
| C-H | O=C(O)C(=O)C=[C]CO + [H] | 4.698 |
| C-H | O=C(O)C(=O)C=C[CH]O + [H] | 2.867 |
| O-H | [O]CC=CC(=O)C(=O)O + [H] | 4.602 |

## OCCC1CCSCN1

| bond | radicals formed | enthalpy of homolysis (eV) |
| --- | --- | --- |
| C-O | [OH] + [CH2]CC1CCSCN1 | 4.188 |
| C-C | [CH2]O + [CH2]C1CCSCN1 | 3.875 |
| C-C | [CH2]CO + [CH]1CCSCN1 | 3.831 |
| O-H | [O]CCC1CCSCN1 + [H] | 4.649 |
| C-H | O[CH]CC1CCSCN1 + [H] | 4.035 |
| C-H | OC[CH]C1CCSCN1 + [H] | 4.352 |
| C-H | OCCC1[CH]CSCN1 + [H] | 4.289 |
| C-H | OCCC1C[CH]SCN1 + [H] | 4.053 |
| C-H | OCCC1CCS[CH]N1 + [H] | 3.993 |
| N-H | OCCC1CCSC[N]1 + [H] | 4.157 |

## O=C(O)c1cccs1

| bond | radicals formed | enthalpy of homolysis (eV) |
| --- | --- | --- |
| C-O | O=[C]c1cccs1 + [OH] | 4.685 |
| C-C | O=[C]O + [c]1cccs1 | 4.836 |
| O-H | [O]C(=O)c1cccs1 + [H] | 4.782 |
| C-H | O=C(O)c1[c]ccs1 + [H] | 5.063 |
| C-H | O=C(O)c1c[c]cs1 + [H] | 5.025 |
| C-H | O=C(O)c1cc[c]s1 + [H] | 5.094 |